Bond strengths, computed (isolated molecules, 298.15 K, ±0.5 kcal/mol)

**CC=CCOC**

bond: radicals formed | bond dissociation enthalpy (kcal/mol)
C-C: [CH3] (methyl radical) + [CH]=CCOC | 101.8
C-C: [CH]=CC + [CH2]OC | 97.2
C-O: [CH2]C=CC + C[O] (methoxy radical) | 70.3
C-O: CC=CC[O] + [CH3] (methyl radical) | 83.7
C-H: [CH2]C=CCOC + [H] (hydrogen atom) | 87.5
C-H: C[C]=CCOC + [H] (hydrogen atom) | 108.2
C-H: CC=[C]COC + [H] (hydrogen atom) | 109.7
C-H: CC=C[CH]OC + [H] (hydrogen atom) | 81.1
C-H: [CH2]OCC=CC + [H] (hydrogen atom) | 96.0

**CC#CC1CCC1CN**

C-C: [CH3] (methyl radical) + [C]#CC1CCC1CN | 125.0
C-C: [C]#CC + NCC1[CH]CC1 | 126.2
C-C: CC#CC1[CH]CC1 + [CH2]N | 85.3
C-N: [CH2]C1CCC1C#CC + [NH2] (amino radical) | 85.0
C-H: [CH2]C#CC1CCC1CN + [H] (hydrogen atom) | 90.3
C-H: CC#C[C]1CCC1CN + [H] (hydrogen atom) | 88.1
C-H: CC#CC1[CH]CC1CN + [H] (hydrogen atom) | 101.0
C-H: CC#CC1C[CH]C1CN + [H] (hydrogen atom) | 100.3
C-H: CC#CC1CC[C]1CN + [H] (hydrogen atom) | 99.7
C-H: CC#CC1CCC1[CH]N + [H] (hydrogen atom) | 91.4
N-H: CC#CC1CCC1C[NH] + [H] (hydrogen atom) | 99.4

**CCC(=O)N=[N+]=[N-]**

C-C: [CH3] (methyl radical) + [CH2]C(=O)N=[N+]=[N-] | 85.9
C-C: [CH2]C (ethyl radical) + [N-]=[N+]=N[C]=O | 90.2
C-N: CC[C]=O + [N]=[N+]=[N-] | 78.5
C-H: [CH2]CC(=O)N=[N+]=[N-] + [H] (hydrogen atom) | 101.9
C-H: C[CH]C(=O)N=[N+]=[N-] + [H] (hydrogen atom) | 92.3

**C=CNC(=S)NC(C)C**

C-N: [CH]=C (vinyl radical) + CC(C)NC([NH])=S | 93.7
C-N: C=C[NH] + CC(C)N[C]=S | 75.5
C-N: C=CN[C]=S + CC(C)[NH] | 91.3
C-N: C=CNC([NH])=S + C[CH]C (isopropyl radical) | 79.9
C-C: C=CNC(=S)N[CH]C + [CH3] (methyl radical) | 82.2
C-H: [CH]=CNC(=S)NC(C)C + [H] (hydrogen atom) | 110.5
C-H: C=[C]NC(=S)NC(C)C + [H] (hydrogen atom) | 105.1
N-H: C=C[N]C(=S)NC(C)C + [H] (hydrogen atom) | 86.8
N-H: C=CNC(=S)[N]C(C)C + [H] (hydrogen atom) | 96.0
C-H: C=CNC(=S)N[C](C)C + [H] (hydrogen atom) | 93.0
C-H: [CH2]C(C)NC(=S)NC=C + [H] (hydrogen atom) | 101.9

**C1CC(C2CCN=N2)C1**

C-C: [CH]1CCC1 + [CH]1CCN=N1 | 77.5
C-H: [CH]1CC(C2CCN=N2)C1 + [H] (hydrogen atom) | 100.2
C-H: [CH]1CCC1C1CCN=N1 + [H] (hydrogen atom) | 100.3
C-H: C1C[C](C2CCN=N2)C1 + [H] (hydrogen atom) | 97.9
C-H: C1CC([C]2CCN=N2)C1 + [H] (hydrogen atom) | 82.7
C-H: [CH]1CN=NC1C1CCC1 + [H] (hydrogen atom) | 98.5
C-H: [CH]1CC(C2CCC2)N=N1 + [H] (hydrogen atom) | 86.0

**NC1CCC(N)CC1**

C-N: [NH2] (amino radical) + NC1CC[CH]CC1 | 86.8
N-H: [NH]C1CCC(N)CC1 + [H] (hydrogen atom) | 100.9
C-H: N[C]1CCC(N)CC1 + [H] (hydrogen atom) | 91.2
C-H: NC1[CH]CC(N)CC1 + [H] (hydrogen atom) | 99.7

**Cc1cc2c(o1)NCC2**

C-C: [CH3] (methyl radical) + [c]1cc2c(o1)NCC2 | 111.4
C-H: [CH2]c1cc2c(o1)NCC2 + [H] (hydrogen atom) | 83.1
C-H: Cc1[c]c2c(o1)NCC2 + [H] (hydrogen atom) | 118.7
N-H: Cc1cc2c(o1)[N]CC2 + [H] (hydrogen atom) | 70.9
C-H: Cc1cc2c(o1)N[CH]C2 + [H] (hydrogen atom) | 92.1
C-H: Cc1cc2c(o1)NC[CH]2 + [H] (hydrogen atom) | 85.9

**CC(=O)c1cn[nH]n1**

C-C: [CH3] (methyl radical) + O=[C]c1cn[nH]n1 | 88.1
C-C: C[C]=O (acetyl radical) + [c]1cn[nH]n1 | 105.3
C-H: [CH2]C(=O)c1cn[nH]n1 + [H] (hydrogen atom) | 96.0
C-H: CC(=O)c1[c]n[nH]n1 + [H] (hydrogen atom) | 121.2
N-H: CC(=O)C1=N[N]N=C1 + [H] (hydrogen atom) | 112.3